## Computed conformers of C[Si](C)(C)[C@]12CCNC[C@H]1CO[C@@H](C(F)(F)F)O2 (gas phase, atoms numbered as in the SMILES, hydrogens last, ±0.004 eV)

conformer	shape	energy above the lowest (eV)
1	C1-Si2-C5-C6 46°; O12-C13-C14-F15 -177°	0.000
2	C1-Si2-C5-C6 -175°; O12-C13-C14-F15 -178°	0.042
3	C1-Si2-C5-C6 -77°; O12-C13-C14-F15 -178°	0.075
4	C1-Si2-C5-C6 49°; O12-C13-C14-F15 60°	0.124
5	C1-Si2-C5-C6 -54°; O12-C13-C14-F15 -176°	0.221